## Vibrations of COc1ccc(CN(C)/C=C\[N+](=O)[O-])cc1, C11H14N2O3 (computed, gas phase, harmonic)

Vibrational wavenumbers, cm⁻¹: 24, 34, 48, 71, 86, 114, 150, 194, 226, 255, 265, 284, 312, 326, 336, 379, 423, 435, 461, 518, 528, 568, 640, 659, 703, 715, 758, 766, 821, 834, 837, 846, 872, 945, 951, 981, 986, 1017, 1030, 1080, 1104, 1133, 1150, 1183, 1198, 1202, 1213, 1220, 1269, 1288, 1294, 1327, 1342, 1361, 1387, 1422, 1455, 1464, 1478, 1480, 1489, 1494, 1505, 1507, 1518, 1553, 1556, 1631, 1666, 1693, 3024, 3027, 3044, 3075, 3093, 3122, 3139, 3148, 3160, 3167, 3177, 3206, 3222, 3268
Zero-point energy: 6.629 eV
Entropy at 298.15 K (vibrations below 60 cm^-1 counted as 60): 520.4 J/(mol K)
Rotational constants (GHz): 1.026, 0.251, 0.215